Distorted molecules: calculated positions (Å) and forces (kcal/mol/Å, ±0.2); atoms in the order of the SMILES, hydrogens last

C=C[C@H](S/C=C/COC)C1CCC1:

Energy above the relaxed shape: 13.9 kcal/mol

Positions:
C1 0.481 1.162 -2.493
C2 0.076 -0.068 -2.177
C3 -0.816 -0.383 -1.024
S4 0.040 -1.442 0.197
C5 1.349 -0.386 0.675
C6 1.853 -0.372 1.912
C7 3.067 0.413 2.272
O8 2.765 1.238 3.379
C9 3.906 1.937 3.819
C10 -2.056 -1.138 -1.464
C11 -3.190 -1.380 -0.444
C12 -4.199 -1.122 -1.585
C13 -3.068 -0.403 -2.479
H14 1.119 1.342 -3.345
H15 0.176 2.020 -1.906
H16 0.398 -0.918 -2.769
H17 -1.114 0.537 -0.515
H18 1.784 0.219 -0.113
H19 1.398 -0.960 2.699
H20 3.395 1.019 1.419
H21 3.892 -0.262 2.538
H22 4.295 2.592 3.033
H23 4.699 1.247 4.121
H24 3.609 2.540 4.672
H25 -1.763 -2.078 -1.938
H26 -3.221 -2.337 0.070
H27 -3.211 -0.579 0.295
H28 -5.102 -0.564 -1.349
H29 -4.474 -2.049 -2.084
H30 -3.010 -0.517 -3.428
H31 -3.069 0.678 -2.118

Forces:
C1 -0.3 0.6 0.2
C2 0.5 -0.8 0.2
C3 -1.7 0.9 -2.1
S4 -0.4 -0.3 -0.3
C5 0.3 0.5 0.9
C6 -0.3 0.2 -1.0
C7 -0.3 0.1 -0.7
O8 0.2 0.2 0.2
C9 -0.2 0.2 0.1
C10 -5.2 0.0 -24.3
C11 1.0 12.8 -16.2
C12 9.5 -0.9 -23.4
C13 -13.5 34.1 228.3
H14 0.2 0.0 -0.1
H15 0.1 -0.4 -0.1
H16 -0.2 0.2 0.0
H17 0.1 0.2 -0.1
H18 0.0 0.0 0.0
H19 -0.1 -0.4 0.4
H20 0.0 -0.2 0.4
H21 0.2 0.0 0.0
H22 -0.1 0.0 0.1
H23 0.0 0.0 0.2
H24 0.1 -0.2 -0.4
H25 2.2 -2.4 3.2
H26 0.1 0.1 -1.9
H27 -0.1 -0.1 0.2
H28 0.9 1.6 -1.7
H29 -2.8 -2.2 3.2
H30 8.8 -18.8 -142.0
H31 0.8 -24.9 -23.3

CC(=O)O[C@H](CCC(=O)O)N=O:

Energy above the relaxed shape: 213.1 kcal/mol

Positions:
C1 0.327 1.861 2.734
C2 -0.345 1.532 1.324
O3 -1.469 1.931 1.126
O4 0.439 0.987 0.496
C5 -0.191 0.543 -0.749
C6 0.663 -0.360 -1.563
C7 0.540 -1.694 -0.812
C8 -0.971 -2.314 -0.923
O9 -1.667 -1.756 -1.482
O10 -0.902 -3.483 -0.181
N11 -0.045 2.011 -1.509
O12 0.294 3.003 -1.036
H13 -0.334 2.465 3.414
H14 0.789 0.908 3.107
H15 1.367 2.486 2.422
H16 -0.924 0.595 -0.606
H17 1.514 -0.047 -1.692
H18 0.213 -0.493 -2.410
H19 0.808 -1.588 0.223
H20 1.110 -2.476 -1.196
H21 -1.793 -3.658 -0.196

Forces:
C1 67.4 10.2 -52.8
C2 -33.1 78.1 111.6
O3 -8.2 -16.9 -16.1
O4 50.0 -83.8 -37.6
C5 805.4 92.8 -103.5
C6 -181.8 -89.2 158.9
C7 -33.0 -6.4 5.1
C8 425.5 -147.4 234.2
O9 -346.1 183.4 -223.8
O10 21.5 39.0 -26.1
N11 -42.9 -58.5 -116.1
O12 24.0 28.4 65.6
H13 17.9 -22.9 -19.6
H14 -19.7 21.4 5.2
H15 -66.7 -29.9 22.1
H16 -776.7 10.5 126.6
H17 205.2 76.0 -21.1
H18 -59.7 -11.0 -119.4
H19 1.5 -0.4 10.9
H20 33.2 -26.3 -18.0
H21 -83.4 -47.1 14.1

C=CO[C@H](C=C)c1ccc(F)cc1:

Energy above the relaxed shape: 12.1 kcal/mol

Positions:
C1 -1.126 -0.299 2.755
C2 -0.396 -1.347 2.416
O3 -0.082 -1.847 1.173
C4 -0.650 -1.157 0.031
C5 -0.608 -2.089 -1.120
C6 -0.080 -1.832 -2.307
C7 0.024 0.189 -0.191
C8 1.364 0.354 0.002
C9 2.042 1.523 -0.290
C10 1.242 2.562 -0.750
F11 1.837 3.802 -1.023
C12 -0.102 2.453 -0.953
C13 -0.791 1.283 -0.686
H14 -1.520 0.383 2.049
H15 -1.258 -0.079 3.777
H16 0.081 -2.030 3.174
H17 -1.737 -0.994 0.301
H18 -0.952 -3.084 -0.885
H19 -0.094 -2.539 -3.088
H20 0.303 -0.864 -2.550
H21 1.950 -0.494 0.340
H22 3.040 1.649 -0.100
H23 -0.700 3.339 -1.328
H24 -1.816 1.138 -0.825

Forces:
C1 5.6 -2.4 -10.9
C2 26.5 -42.6 7.7
O3 -5.7 10.1 -3.1
C4 -21.1 16.8 32.3
C5 13.0 -13.2 6.2
C6 -5.8 14.9 6.1
C7 -59.7 14.7 -19.2
C8 26.4 -21.5 2.1
C9 -67.1 18.8 -9.9
C10 44.2 30.9 -3.1
F11 -16.9 -37.0 7.8
C12 -58.9 39.2 -20.5
C13 83.4 -37.4 25.2
H14 -8.7 10.9 -12.7
H15 -2.5 2.5 21.4
H16 -15.3 21.3 -18.6
H17 21.3 1.2 -8.1
H18 -5.7 -2.9 -0.8
H19 0.4 -18.7 -14.9
H20 5.3 10.1 -0.8
H21 -3.7 0.5 2.5
H22 51.6 6.2 6.2
H23 24.9 -24.0 11.1
H24 -31.3 1.5 -5.9